**Isomers (computed, gas phase, 298.15 K, machine-learned potential, ±0.9 kJ/mol)**

**C5H8OS2**

isomer: ΔH relative to the lowest isomer listed (kJ/mol)
- CS[C@@H](C=O)/C=C\S: 0.0
- CS[C@@H](C=O)/C=C/S: 6.9

**C9H16OS**

- CC(C)(C)C/C=C/C(=O)CS: 0.0
- CC(C)(C)C/C=C\C(=O)CS: 7.5

**C12H20N2OS**

- C(=N/[C@@H]1CCSC1)/N1CC[C@H]2COCC[C@H]21: 0.0
- C(=N/[C@@H]1CCSC1)/N1CC[C@@H]2COCC[C@@H]21: 0.0
- C(=N/[C@@H]1CCSC1)/N1CC[C@@H]2COCC[C@H]21: 10.2
- C(=N/[C@@H]1CCSC1)/N1CC[C@H]2COCC[C@@H]21: 11.6